Conformers, calculated (isolated molecules, atoms numbered as in the SMILES, hydrogens last, from a machine-learned potential, ±0.1 kcal/mol)

**Nc1cccc(S(=O)(=O)NCc2ccccc2)c1**

conformer: shape | relative energy (kcal/mol)
- 1: H19-N1-C2-C3 152°; C5-C6-S7-O8 35°; C6-S7-N10-C11 -94°; S7-N10-C11-C12 71°; N10-C11-C12-C13 -123° | 0.00
- 2: H19-N1-C2-C3 -160°; C5-C6-S7-O8 175°; C6-S7-N10-C11 -90°; S7-N10-C11-C12 70°; N10-C11-C12-C13 55° | 0.18
- 3: H19-N1-C2-C3 -158°; C5-C6-S7-O8 139°; C6-S7-N10-C11 90°; S7-N10-C11-C12 -71°; N10-C11-C12-C13 125° | 0.54
- 4: H19-N1-C2-C3 -158°; C5-C6-S7-O8 161°; C6-S7-N10-C11 -63°; S7-N10-C11-C12 -176°; N10-C11-C12-C13 64° | 0.81
- 5: H19-N1-C2-C3 -158°; C5-C6-S7-O8 24°; C6-S7-N10-C11 61°; S7-N10-C11-C12 172°; N10-C11-C12-C13 -67° | 0.86

**O=C(O)CNS(=O)(=O)c1cccc(Br)c1**

- 1: O1-C2-O3-H16 0°; O1-C2-C4-N5 -15°; C2-C4-N5-S6 -94°; C4-N5-S6-O7 -51°; N5-S6-C9-C10 87° | 0.00
- 2: O1-C2-O3-H16 -1°; O1-C2-C4-N5 -12°; C2-C4-N5-S6 -95°; C4-N5-S6-O7 -52°; N5-S6-C9-C10 -94° | 0.29
- 3: O1-C2-O3-H16 -1°; O1-C2-C4-N5 19°; C2-C4-N5-S6 83°; C4-N5-S6-O7 -156°; N5-S6-C9-C10 -107° | 2.19
- 4: O1-C2-O3-H16 4°; O1-C2-C4-N5 -153°; C2-C4-N5-S6 71°; C4-N5-S6-O7 -26°; N5-S6-C9-C10 -105° | 3.02
- 5: O1-C2-O3-H16 4°; O1-C2-C4-N5 -154°; C2-C4-N5-S6 71°; C4-N5-S6-O7 -24°; N5-S6-C9-C10 79° | 3.09

**O=C(O)CNS(=O)(=O)c1cccc(C(=O)O)c1**

- 1: O1-C2-O3-H18 0°; O1-C2-C4-N5 12°; C2-C4-N5-S6 95°; C4-N5-S6-O7 -176°; N5-S6-C9-C10 -85° | 0.00
- 2: O1-C2-O3-H18 -1°; O1-C2-C4-N5 -11°; C2-C4-N5-S6 -96°; C4-N5-S6-O7 175°; N5-S6-C9-C10 -97° | 0.15
- 3: O1-C2-O3-H18 1°; O1-C2-C4-N5 11°; C2-C4-N5-S6 96°; C4-N5-S6-O7 -176°; N5-S6-C9-C10 -86° | 0.24
- 4: O1-C2-O3-H18 -1°; O1-C2-C4-N5 153°; C2-C4-N5-S6 -85°; C4-N5-S6-O7 180°; N5-S6-C9-C10 -91° | 1.61
- 5: O1-C2-O3-H18 0°; O1-C2-C4-N5 -17°; C2-C4-N5-S6 -85°; C4-N5-S6-O7 155°; N5-S6-C9-C10 -79° | 2.04